Calculated electron affinities of radicals (isolated molecules, 298.15 K, ±2 kJ/mol)

radical                          anion                             electron affinity (kJ/mol)
CC(=CB([O])O)CCO                 CC(=CB([O-])O)CCO                 318.0
CC(=CB([O])O)c1ccc(Cl)cc1        CC(=CB([O-])O)c1ccc(Cl)cc1        327.6
CC(=CB([O])O)c1ccc(C(F)(F)F)cc1  CC(=CB([O-])O)c1ccc(C(F)(F)F)cc1  337.1